**Computed electron affinities of radicals (isolated molecules, 298.15 K, machine-learned potential, ±2 kJ/mol)**

| radical | anion | electron affinity (kJ/mol) |
| --- | --- | --- |
| COCOC(=O)N[CH]S(C)(=O)=O | COCOC(=O)N[CH-]S(C)(=O)=O | 213.0 |
| [CH2]S(=O)(=O)CNC(=O)OCOC | [CH2-]S(=O)(=O)CNC(=O)OCOC | 256.1 |
| COCOC(=O)[N]CS(C)(=O)=O | COCOC(=O)[N-]CS(C)(=O)=O | 361.7 |